**Computed geometry of CCO[C@H](C(=O)Nc1cscn1)N(C)C(=O)c1ccccc1, C15H17N3O3S (isolated molecules, Å, at the energy minimum)**

39
C15H17N3O3S
C 1.994 -1.578 -2.816
C 0.940 -2.087 -1.856
O 1.184 -1.689 -0.502
C 0.940 -0.328 -0.246
C 1.527 0.018 1.127
O 1.225 1.051 1.695
N 2.413 -0.890 1.597
C 3.125 -0.778 2.787
C 3.081 0.237 3.701
S 4.161 -0.127 4.978
C 4.582 -1.591 4.199
N 3.975 -1.815 3.068
N -0.457 0.011 -0.272
C -1.290 -0.561 0.774
C -0.919 0.754 -1.327
O -0.237 0.965 -2.320
C -2.292 1.330 -1.214
C -3.135 1.261 -2.321
C -4.394 1.847 -2.273
C -4.799 2.532 -1.131
C -3.946 2.628 -0.036
C -2.697 2.019 -0.072
H 1.823 -2.013 -3.800
H 1.943 -0.496 -2.923
H 2.988 -1.867 -2.480
H 0.938 -3.174 -1.822
H -0.053 -1.749 -2.157
H 1.428 0.310 -0.985
H 2.552 -1.727 1.054
H 2.489 1.131 3.668
H 5.302 -2.268 4.628
H -2.325 -0.592 0.450
H -0.954 -1.582 0.953
H -1.216 0.007 1.700
H -2.792 0.755 -3.212
H -5.052 1.780 -3.127
H -5.773 3.000 -1.099
H -4.252 3.177 0.842
H -2.027 2.097 0.774

Rotational constants (GHz): 0.508, 0.120, 0.102